## Calculated geometry (gas phase, Å, at the energy minimum)

38
C13H23NO
C -0.2747 -0.2189 0.4338
C -0.6740 -0.8311 -1.9966
H 1.1964 -0.8716 -0.9682
H 0.5405 -0.0015 1.1218
H 2.7302 1.2213 -0.6628
H -2.2243 0.3972 1.1382
H 3.1881 -3.0510 1.4684
H 0.2110 3.8359 1.5636
C 0.3110 -0.2282 -0.9916
C 0.1294 2.9847 0.8850
H -1.7496 1.2022 -0.3282
N 1.5121 -2.2928 1.1581
C -0.7970 -1.6107 0.8285
C -1.7836 -2.1667 -0.2027
H -1.8631 -2.6080 -2.3130
H 2.2743 3.1317 0.9423
H -0.1286 1.7987 -1.5649
C -1.3675 0.8513 0.6334
H -2.1261 -3.1564 0.1076
C 0.7467 1.1481 -1.4871
H 2.1412 2.7315 -1.3129
C 1.5264 2.3742 0.7009
H 1.1026 1.0214 -2.5136
C -0.9305 2.0510 1.4746
O 2.3027 -3.4199 1.4509
H -2.6647 -1.5208 -0.2320
H -0.5631 1.6808 2.4373
H -0.2987 -2.9057 -1.5741
C 1.8489 1.8664 -0.7120
H 1.6703 1.5819 1.4360
H -1.3317 -1.5063 1.7805
H -1.5421 -0.1702 -2.0966
H -1.8177 2.6493 1.6967
C 0.2846 -2.6185 1.0867
H -0.1996 -0.8684 -2.9797
C -1.1495 -2.2179 -1.5858
H -0.2273 3.3958 -0.0639
H -0.0031 -3.6587 1.2415

Structure: O/N=C/[C@@H]1CCC[C@H]2CCCCCC[C@H]21

37
C12H22N2O
H -0.8442 -1.3703 0.0464
H 1.2913 -2.3282 1.1243
H 3.0120 -0.7620 -0.8499
H 0.8588 0.1319 -1.9914
H 0.3034 2.4643 0.9020
C -1.2769 0.6693 -0.4179
H 1.3749 0.6435 0.5216
H -0.3507 1.3881 3.6795
C -1.7745 2.2639 1.3940
H -3.0360 0.9156 0.5701
H 2.5810 -1.2188 1.5534
C -0.2746 -0.4827 -0.2612
C 2.4423 -1.6491 -0.5577
C -0.7035 -1.1113 -2.6477
H -0.7554 -0.4993 2.2660
H -0.2160 3.4045 2.2692
H -0.7415 1.5585 -0.7735
N -2.0523 0.9667 0.7852
C 0.2459 -0.0773 2.2263
H -1.9662 0.4029 -1.2206
C 0.3488 -0.7720 -1.6428
C -0.3189 2.4243 1.7985
H -2.4073 2.3503 2.2801
H 0.8401 -2.8450 -1.3379
H -1.3786 -1.9449 -2.4511
C 1.3636 -1.9174 -1.5928
H 1.2447 1.6498 3.0121
C 1.8115 -1.4182 0.8044
H 1.7954 -2.0565 -2.5850
H -2.0343 3.0976 0.7246
H -1.7997 -0.4095 -5.3080
O -1.8338 -0.9764 -4.5348
C 0.2228 1.3630 2.7488
H 3.1463 -2.4817 -0.5199
C 0.8144 -0.2575 0.8046
H 0.8634 -0.6578 2.9167
N -0.7962 -0.4581 -3.7357

Structure: O/N=C/[C@@H]1CCC[C@@H]2CCCCNC[C@H]21

37
C11H20BNO4
C -0.7685 0.9660 -2.0028
H -0.0649 1.1246 1.8519
C -1.7411 -0.1114 1.4667
H -0.8816 -1.0159 -1.2046
C -1.1616 1.9966 0.2358
H 1.1930 -1.1349 1.7558
H -0.5556 -0.7123 3.1561
H 0.5496 -1.2484 -3.2245
H 1.7235 -1.7278 0.1908
C -0.8496 -2.4480 1.8939
O -0.1669 -2.2646 0.6708
H 2.6716 2.5356 -0.7166
H -2.1725 -1.3732 3.1702
C 0.4751 0.0364 0.0733
H 3.7931 -1.2148 -2.7676
H -1.2344 0.6404 -2.9362
H 0.0036 1.6912 -2.2605
H -2.6417 0.9499 -0.9377
O 2.8966 -1.2721 -3.1037
C 0.8941 -0.8137 -2.2876
H -2.1981 2.5178 -1.5827
H -0.2184 -2.9980 2.6014
H -0.3704 2.7250 0.0534
B 1.7891 0.9388 0.0299
H 3.5365 1.2216 0.9067
C 0.8767 -1.3024 0.7241
H -2.4753 0.5661 1.9097
H -2.2446 -0.6170 0.6405
O 2.7859 0.6269 0.9193
C -1.3294 -1.1415 2.5162
H -1.8965 2.4739 0.8879
O 1.8411 2.0596 -0.7586
C -1.7982 1.6259 -1.0977
N 2.1393 -0.7412 -2.0434
C -0.5864 0.7697 0.9535
H -1.7033 -3.0784 1.6459
C -0.1096 -0.2504 -1.3297

Structure: O/N=C/[C@@H]1CCC[C@H]2CCCOC[C@]21B(O)O